Computed forces (±0.00018 hartree/bohr), one bond to hydrogen stretched or pressed. Atoms in the order of the SMILES, hydrogens last

| molecule | bond | relaxed length (bohr) | length (bohr) | force on H, away from its neighbour (hartree/bohr) | energy above the relaxed shape (hartree) |
| --- | --- | --- | --- | --- | --- |
| C=CCCO[SiH2]CC=C | C2–H12 | 2.049 | 1.885 | 0.0748 | 0.0056 |
| O/C=C\C=C/[SiH3] | C2–H8 | 2.040 | 1.877 | 0.0768 | 0.0057 |
| CSC[C@@](N)(C#N)C1CC1 | N5–H16 | 1.913 | 2.104 | -0.0629 | 0.0067 |